Calculated positions (Å) and forces (kcal/mol/Å, ±0.2), one bond to hydrogen stretched or pressed. Atoms in the order of the SMILES, hydrogens last

| molecule | bond | relaxed length (Å) | length (Å) | force on H, away from its neighbour (kcal/mol/Å) | energy above the relaxed shape (kcal/mol) |
| --- | --- | --- | --- | --- | --- |
| O=C(O)CC[C@@H](Cl)C(F)F | C4–H13 | 1.089 | 1.002 | 86.5 | 3.5 |
| CSC[C@@](N)(C#N)c1cccs1 | C3–H17 | 1.088 | 1.002 | 85.6 | 3.4 |

## O=C(O)CC[C@@H](Cl)C(F)F

atom x y z Fx Fy Fz
O1 -0.806 1.686 -1.297 -0.3 0.3 0.1
C2 -1.644 1.077 -0.684 1.5 -0.3 -2.1
O3 -2.893 1.543 -0.498 -0.4 0.1 0.1
C4 -1.460 -0.272 -0.046 20.7 -6.1 -78.3
C5 -0.050 -0.814 -0.200 0.3 0.2 -1.6
C6 1.004 -0.021 0.554 -0.1 -0.1 -0.2
Cl7 0.653 -0.001 2.307 -0.4 0.1 -0.2
C8 2.379 -0.632 0.384 -0.1 0.2 0.0
F9 3.321 0.155 0.947 0.0 0.1 0.0
F10 2.664 -0.710 -0.942 0.2 0.0 0.0
H11 -2.934 2.400 -0.940 0.1 0.0 0.3
H12 -2.178 -0.949 -0.511 0.7 0.3 -1.5
H13 -1.726 -0.200 0.917 -22.6 5.9 83.3
H14 -0.029 -1.848 0.146 0.1 0.0 0.1
H15 0.232 -0.805 -1.252 0.3 -0.3 0.0
H16 1.036 1.013 0.220 0.1 -0.1 0.1
H17 2.454 -1.629 0.815 0.1 -0.3 0.1

## CSC[C@@](N)(C#N)c1cccs1

atom x y z Fx Fy Fz
C1 2.055 -1.248 -2.299 0.2 -0.2 -0.2
S2 0.403 -1.462 -1.606 0.3 0.1 -0.7
C3 0.757 -1.326 0.154 50.3 51.5 -38.5
C4 0.529 0.073 0.769 1.1 1.3 -0.6
N5 0.908 -0.015 2.175 -0.6 0.0 -0.2
C6 1.350 1.063 0.031 1.1 1.9 -0.9
N7 2.038 1.826 -0.503 -1.1 -1.3 0.8
C8 -0.916 0.480 0.676 0.1 -0.3 0.2
C9 -1.523 1.260 -0.266 0.0 0.1 -0.2
C10 -2.929 1.347 -0.077 -0.6 -0.1 0.4
C11 -3.352 0.625 1.002 0.9 0.4 -0.6
S12 -2.054 -0.154 1.802 -0.1 -0.1 0.0
H13 2.448 -0.255 -2.098 0.0 0.0 0.0
H14 1.949 -1.378 -3.374 0.0 0.0 0.0
H15 2.730 -2.012 -1.919 -0.2 0.2 0.0
H16 1.788 -1.638 0.332 0.3 1.0 -0.8
H17 0.151 -1.956 0.644 -52.2 -54.0 41.1
H18 1.890 -0.243 2.265 0.5 -0.2 0.0
H19 0.752 0.872 2.638 0.0 -0.1 0.0
H20 -0.981 1.746 -1.063 0.0 0.0 0.0
H21 -3.589 1.921 -0.708 0.1 -0.1 0.1
H22 -4.353 0.527 1.384 -0.6 -0.1 0.2